Acidities (computed, gas phase, 298.15 K, machine-learned potential, ±0.5 kcal/mol)

**CC(=O)NCCCCCN**

ion formed: atom; deprotonation enthalpy (kcal/mol)
CC(=O)[N-]CCCCCN: N; 357.2
[CH2-]C(=O)NCCCCCN: C; 376.7

**C#CCNC(=O)CC**

C#CC[N-]C(=O)CC: N; 354.2
[C-]#CCNC(=O)CC: C; 369.9
C#CCNC(=O)[CH-]C: C; 373.0

**CC(CCc1ccccc1)P(=O)(O)O**

CC(CCc1ccccc1)P(=O)([O-])O: O; 327.8

**CN(C)CNc1cccc(S)c1**

CN(C)CNc1cccc([S-])c1: S; 341.3
CN(C)C[N-]c1cccc(S)c1: N; 356.9